Bond lengths and angles of C[C@@H]1OCC[C@@H]1OC(F)(F)F, calculated (isolated molecules, atoms numbered as in the SMILES, hydrogens last):

bond	length (Å)
C1-C2	1.509
C2-O3	1.428
O3-C4	1.429
C4-C5	1.523
C5-C6	1.517
C6-O7	1.446
O7-C8	1.333
C8-F9	1.320
C8-F10	1.341
C8-F11	1.340
C6-C2	1.522

angle	value (degrees)
C1-C2-O3	109.9
C1-C2-C6	116.2
O3-C2-C6	105.5
C2-O3-C4	110.2
O3-C4-C5	105.7
C4-C5-C6	101.3
C5-C6-O7	109.7
C5-C6-C2	101.8
O7-C6-C2	108.6
C6-O7-C8	115.5
O7-C8-F9	108.6
O7-C8-F10	112.9
O7-C8-F11	112.6
F9-C8-F10	108.3